A distorted molecule, computed positions (Å) and forces (eV/Å, ±0.009). Atoms in the order of the SMILES, hydrogens last

**C#C/C=C\N=[N+]=[N-]**

Energy above the relaxed shape: 0.81 eV

10
positions, forces
C -0.19 -0.46 2.58 0.15 -0.78 2.17
C -0.16 0.25 1.61 0.34 1.52 -2.65
C -0.11 1.06 0.36 -1.25 1.78 10.89
C -0.02 0.57 -0.74 1.02 -4.18 -10.61
N 0.20 -0.83 -0.98 -0.37 0.48 0.78
N 0.25 -1.18 -2.16 0.61 -0.11 -0.69
N 0.42 -1.62 -3.20 -0.36 0.15 0.36
H -0.14 -0.94 3.56 -0.16 0.28 -1.07
H -0.30 2.08 0.49 -0.05 1.10 0.03
H -0.08 1.16 -1.68 0.06 -0.24 0.80